## Calculated conformers of C=CC[C@H](Cl)[S@@](C)=O (gas phase, atoms numbered as in the SMILES, hydrogens last, ±0.1 kcal/mol)

| conformer | shape | ΔE (kcal/mol) |
| --- | --- | --- |
| 1 | C1-C2-C3-C4 110°; C2-C3-C4-Cl5 60°; C3-C4-S6-C7 -166° | 0.00 |
| 2 | C1-C2-C3-C4 -115°; C2-C3-C4-Cl5 -66°; C3-C4-S6-C7 -169° | 0.03 |
| 3 | C1-C2-C3-C4 118°; C2-C3-C4-Cl5 -69°; C3-C4-S6-C7 -169° | 0.19 |
| 4 | C1-C2-C3-C4 -116°; C2-C3-C4-Cl5 61°; C3-C4-S6-C7 -165° | 0.55 |
| 5 | C1-C2-C3-C4 -117°; C2-C3-C4-Cl5 -69°; C3-C4-S6-C7 68° | 2.32 |